Relaxed molecules, calculated positions (Å). Atoms in the order of the SMILES, hydrogens last

**CC(=O)C[C@H](F)N=O**

atom	x (Å)	y (Å)	z (Å)
C1	2.039	-0.927	0.333
C2	0.630	-0.875	-0.187
O3	0.200	-1.665	-0.994
C4	-0.251	0.226	0.380
C5	-1.428	0.521	-0.517
F6	-1.024	1.224	-1.608
N7	-2.433	1.264	0.290
O8	-2.683	2.362	-0.133
H9	2.585	-0.056	-0.032
H10	2.529	-1.833	-0.008
H11	2.046	-0.879	1.422
H12	0.322	1.140	0.540
H13	-0.612	-0.105	1.357
H14	-1.920	-0.397	-0.841

**O=[N+]([O-])N1CCN(S)CC1**

atom	x (Å)	y (Å)	z (Å)
O1	0.714	-2.503	2.070
N2	0.392	-1.334	2.186
O3	0.311	-0.715	3.233
N4	0.028	-0.659	1.023
C5	0.593	-1.231	-0.196
C6	-0.054	-0.561	-1.392
N7	0.123	0.884	-1.317
S8	-0.332	1.699	-2.729
C9	-0.498	1.412	-0.108
C10	0.139	0.794	1.120
H11	0.389	-2.295	-0.207
H12	1.677	-1.077	-0.220
H13	-1.122	-0.820	-1.424
H14	0.415	-0.923	-2.303
H15	-1.657	1.417	-2.752
H16	-0.353	2.489	-0.084
H17	-1.578	1.207	-0.105
H18	-0.380	1.121	2.015
H19	1.190	1.091	1.189